# Computed geometry of CO[C@H]1[C@H]2CSC[C@H]2[C@@H]2C[C@@H](P(C)C)NC[C@H]2[C@@H]1C(F)(F)F, C15H25F3NOPS (isolated molecules, Å, at the energy minimum)

47
C15H25F3NOPS
C -2.6979 -1.8131 -3.7364
O -2.2982 -0.7497 -2.9011
C -1.6339 -1.1800 -1.7261
C -0.1445 -1.3441 -2.0243
C 0.4288 -0.1722 -2.8259
S 2.2379 -0.2561 -2.6197
C 2.1533 -1.5424 -1.3307
C 0.7311 -1.4936 -0.7812
C 0.4790 -0.3386 0.1856
C 1.3390 -0.4511 1.4413
C 1.0740 0.6926 2.4169
P 1.6310 2.3581 1.7781
C 3.4077 1.9876 1.4876
C 1.7558 3.2049 3.4001
N -0.3406 0.8038 2.7710
C -1.2294 0.8297 1.6151
C -0.9985 -0.2970 0.5936
C -1.9283 -0.1532 -0.6285
C -3.3928 -0.2459 -0.1942
F -3.8298 0.9202 0.3032
F -4.2354 -0.5785 -1.1724
F -3.5645 -1.1705 0.7698
H -3.4244 -2.4535 -3.2288
H -1.8481 -2.4227 -4.0574
H -3.1622 -1.3704 -4.6128
H -2.0375 -2.1510 -1.4073
H -0.0228 -2.2462 -2.6310
H 0.1771 -0.2480 -3.8792
H 0.0662 0.7868 -2.4592
H 2.9166 -1.3416 -0.5835
H 2.3554 -2.5164 -1.7744
H 0.5075 -2.4336 -0.2635
H 0.7304 0.6030 -0.3167
H 2.3977 -0.4831 1.1838
H 1.1054 -1.3977 1.9441
H 1.6299 0.5116 3.3418
H 3.5346 1.4588 0.5433
H 3.9481 2.9309 1.4108
H 3.8453 1.3988 2.2970
H 0.7618 3.2514 3.8415
H 2.4262 2.6783 4.0821
H 2.1199 4.2213 3.2569
H -0.5956 0.0305 3.3736
H -1.0969 1.7876 1.1057
H -2.2472 0.8057 1.9944
H -1.2236 -1.2534 1.0808
H -1.8076 0.8420 -1.0640

Rotational constants (GHz): 0.317, 0.194, 0.136